Relaxed molecules: calculated positions (Å); atoms in the order of the SMILES, hydrogens last

C1: at (-2.474, -1.457, 0.017)
C2: at (-1.710, -0.195, 0.307)
O3: at (-1.737, 0.768, -0.423)
C4: at (-0.892, -0.212, 1.588)
O5: at (-0.117, 0.949, 1.764)
C6: at (1.257, 0.744, 1.616)
O7: at (1.617, 0.266, 0.354)
C8: at (1.394, 1.199, -0.692)
C9: at (1.640, 0.460, -1.995)
C10: at (0.777, -0.715, -2.120)
N11: at (0.107, -1.653, -2.204)
H12: at (-1.818, -2.109, -0.562)
H13: at (-2.764, -1.975, 0.930)
H14: at (-3.348, -1.225, -0.584)
H15: at (-0.277, -1.118, 1.591)
H16: at (-1.598, -0.288, 2.419)
H17: at (1.619, -0.011, 2.316)
H18: at (1.714, 1.713, 1.820)
H19: at (0.374, 1.578, -0.649)
H20: at (2.100, 2.031, -0.609)
H21: at (2.675, 0.124, -2.045)
H22: at (1.457, 1.123, -2.840)

Bonds of each atom but hydrogen, with their lengths:
C1: C2 1.503, H12 1.091, H13 1.089, H14 1.086
C2: C1 1.503, O3 1.209, C4 1.520
O3: C2 1.209
C4: C2 1.520, O5 1.407, H15 1.095, H16 1.093
O5: C4 1.407, C6 1.397
C6: O5 1.397, O7 1.397, H17 1.091, H18 1.091
O7: C6 1.397, C8 1.419
C8: O7 1.419, C9 1.518, H19 1.089, H20 1.094
C9: C8 1.518, C10 1.463, H21 1.089, H22 1.090
C10: C9 1.463, N11 1.156
N11: C10 1.156

Double bond: C2=O3
Triple bond: C10#N11

SMILES: CC(=O)COCOCCC#N

C1: at (2.155, -3.138, 0.006)
C2: at (1.780, -1.801, -0.441)
C3: at (1.479, -0.689, -0.796)
C4: at (1.128, 0.636, -1.248)
O5: at (1.352, 1.722, -0.332)
C6: at (0.005, 1.379, -0.658)
C7: at (-0.845, 0.816, 0.444)
C8: at (-1.258, 1.929, 1.398)
C9: at (-2.054, 0.110, -0.157)
H10: at (1.284, -3.686, 0.363)
H11: at (2.877, -3.077, 0.819)
H12: at (2.604, -3.703, -0.808)
H13: at (1.412, 0.864, -2.268)
H14: at (-0.487, 2.109, -1.298)
H15: at (-0.237, 0.090, 0.985)
H16: at (-1.865, 2.675, 0.880)
H17: at (-0.384, 2.429, 1.812)
H18: at (-1.851, 1.531, 2.221)
H19: at (-2.661, 0.809, -0.736)
H20: at (-2.686, -0.304, 0.628)
H21: at (-1.749, -0.703, -0.815)

Bonds of each atom but hydrogen, with their lengths:
C1: C2 1.459, H10 1.089, H11 1.089, H12 1.088
C2: C1 1.459, C3 1.205
C3: C2 1.205, C4 1.443
C4: C3 1.443, O5 1.438, C6 1.470, H13 1.083
O5: C4 1.438, C6 1.428
C6: C4 1.470, O5 1.428, C7 1.501, H14 1.088
C7: C6 1.501, C8 1.523, C9 1.524, H15 1.091
C8: C7 1.523, H16 1.092, H17 1.089, H18 1.090
C9: C7 1.524, H19 1.092, H20 1.090, H21 1.089

Triple bond: C2#C3

SMILES: CC#C[C@@H]1O[C@@H]1C(C)C

C1: at (2.454, 3.269, 1.771)
C2: at (1.613, 2.560, 0.740)
O3: at (1.175, 1.323, 1.327)
C4: at (0.425, 0.548, 0.520)
O5: at (0.133, 0.871, -0.607)
C6: at (0.055, -0.685, 1.231)
C7: at (-0.650, -1.741, 0.777)
C8: at (-1.274, -2.051, -0.493)
C9: at (-1.407, -1.374, -1.688)
C10: at (-2.118, -2.112, -2.661)
C11: at (-2.522, -3.340, -2.209)
S12: at (-2.039, -3.602, -0.599)
H13: at (2.809, 4.215, 1.366)
H14: at (3.315, 2.666, 2.047)
H15: at (1.871, 3.472, 2.667)
H16: at (0.738, 3.140, 0.454)
H17: at (2.176, 2.335, -0.165)
H18: at (0.414, -0.731, 2.248)
H19: at (-0.774, -2.531, 1.510)
H20: at (-1.001, -0.388, -1.835)
H21: at (-2.323, -1.750, -3.656)
H22: at (-3.074, -4.096, -2.742)

Bonds of each atom but hydrogen, with their lengths:
C1: C2 1.508, H13 1.089, H14 1.087, H15 1.088
C2: C1 1.508, O3 1.438, H16 1.088, H17 1.089
O3: C2 1.438, C4 1.347
C4: O3 1.347, O5 1.208, C6 1.471
O5: C4 1.208
C6: C4 1.471, C7 1.348, H18 1.079
C7: C6 1.348, C8 1.449, H19 1.085
C8: C7 1.449, C9 1.380, S12 1.733
C9: C8 1.380, C10 1.413, H20 1.076
C10: C9 1.413, C11 1.369, H21 1.078
C11: C10 1.369, S12 1.701, H22 1.077
S12: C8 1.733, C11 1.701

Double bonds: C4=O5, C6=C7
Aromatic bonds: C8:C9, C8:S12, C9:C10, C10:C11, C11:S12

C6=C7 Z: C4 and C8 on the same side

SMILES: CCOC(=O)/C=C\c1cccs1

C1: at (-1.283, -2.059, 2.810)
C2: at (-1.453, -1.517, 1.605)
C3: at (-0.334, -1.283, 0.630)
N4: at (-0.575, -2.098, -0.550)
C5: at (0.436, -2.313, -1.465)
C6: at (1.588, -1.630, -1.560)
S7: at (2.650, -1.908, -2.940)
C8: at (-0.245, 0.193, 0.291)
C9: at (0.499, 1.043, 1.105)
C10: at (0.567, 2.405, 0.846)
C11: at (-0.111, 2.950, -0.246)
N12: at (-0.090, 4.328, -0.482)
C13: at (-0.860, 2.100, -1.060)
C14: at (-0.924, 0.739, -0.793)
H15: at (-0.305, -2.371, 3.150)
H16: at (-2.114, -2.194, 3.487)
H17: at (-2.437, -1.200, 1.275)
H18: at (0.611, -1.581, 1.106)
H19: at (-1.141, -2.910, -0.371)
H20: at (0.224, -3.095, -2.185)
H21: at (1.833, -0.818, -0.891)
H22: at (3.691, -2.436, -2.281)
H23: at (1.035, 0.637, 1.954)
H24: at (1.150, 3.051, 1.490)
H25: at (0.729, 4.792, -0.125)
H26: at (-0.260, 4.581, -1.441)
H27: at (-1.389, 2.507, -1.913)
H28: at (-1.491, 0.088, -1.444)

Bonds of each atom but hydrogen, with their lengths:
C1: C2 1.332, H15 1.081, H16 1.080
C2: C1 1.332, C3 1.503, H17 1.085
C3: C2 1.503, N4 1.454, C8 1.517, H18 1.099
N4: C3 1.454, C5 1.380, H19 1.006
C5: N4 1.380, C6 1.343, H20 1.084
C6: C5 1.343, S7 1.763, H21 1.080
S7: C6 1.763, H22 1.340
C8: C3 1.517, C9 1.392, C14 1.391
C9: C8 1.392, C10 1.388, H23 1.083
C10: C9 1.388, C11 1.396, H24 1.083
C11: C10 1.396, N12 1.398, C13 1.395
N12: C11 1.398, H25 1.007, H26 1.006
C13: C11 1.395, C14 1.388, H27 1.083
C14: C8 1.391, C13 1.388, H28 1.081

Double bonds: C1=C2, C5=C6
Aromatic bonds: C8:C9, C8:C14, C9:C10, C10:C11, C11:C13, C13:C14

C3 [C@@H]: H18, N4, C8 clockwise seen from C2
C5=C6 E: N4 and S7 on opposite sides

SMILES: C=C[C@@H](N/C=C/S)c1ccc(N)cc1

C1: at (-0.884, -0.468, 2.498)
C2: at (-0.024, -1.482, 2.583)
C3: at (0.926, -1.911, 1.499)
C4: at (0.948, -0.999, 0.313)
C5: at (0.573, -1.416, -0.898)
O6: at (0.528, -0.708, -2.056)
C7: at (0.834, 0.677, -1.971)
C8: at (-0.221, 1.478, -1.255)
C9: at (0.121, 2.474, -0.438)
C10: at (-1.642, 1.125, -1.565)
H11: at (-1.535, -0.221, 3.325)
H12: at (-0.958, 0.136, 1.603)
H13: at (0.017, -2.061, 3.500)
H14: at (1.927, -1.982, 1.934)
H15: at (0.669, -2.926, 1.182)
H16: at (1.247, 0.026, 0.481)
H17: at (0.254, -2.435, -1.072)
H18: at (1.814, 0.823, -1.511)
H19: at (0.889, 0.999, -3.011)
H20: at (1.158, 2.691, -0.218)
H21: at (-0.628, 3.101, 0.027)
H22: at (-2.329, 1.807, -1.068)
H23: at (-1.824, 1.161, -2.640)
H24: at (-1.861, 0.108, -1.241)

Bonds of each atom but hydrogen, with their lengths:
C1: C2 1.332, H11 1.081, H12 1.082
C2: C1 1.332, C3 1.504, H13 1.085
C3: C2 1.504, C4 1.496, H14 1.094, H15 1.094
C4: C3 1.496, C5 1.335, H16 1.081
C5: C4 1.335, O6 1.358, H17 1.082
O6: C5 1.358, C7 1.421
C7: O6 1.421, C8 1.506, H18 1.092, H19 1.090
C8: C7 1.506, C9 1.333, C10 1.497
C9: C8 1.333, H20 1.082, H21 1.082
C10: C8 1.497, H22 1.088, H23 1.091, H24 1.090

Double bonds: C1=C2, C4=C5, C8=C9

C4=C5 E: C3 and O6 on opposite sides

SMILES: C=CC/C=C/OCC(=C)C

C1: at (1.995, -3.095, 0.410)
C2: at (0.676, -3.273, 0.133)
C3: at (-0.110, -2.464, -0.770)
C4: at (0.075, -1.146, -0.976)
C5: at (1.037, -0.352, -0.141)
C6: at (0.885, 1.158, -0.335)
C7: at (-0.479, 1.657, 0.056)
C8: at (-1.421, 2.014, -0.905)
C9: at (-2.695, 2.437, -0.536)
C10: at (-3.041, 2.512, 0.807)
C11: at (-2.107, 2.162, 1.778)
C12: at (-0.837, 1.740, 1.402)
C13: at (2.416, -0.832, -0.491)
C14: at (2.837, -2.066, -0.155)
H15: at (2.487, -3.862, 0.994)
H16: at (0.206, -4.170, 0.517)
H17: at (-0.888, -2.973, -1.327)
H18: at (-0.496, -0.635, -1.743)
H19: at (0.849, -0.601, 0.910)
H20: at (1.649, 1.662, 0.261)
H21: at (1.082, 1.402, -1.382)
H22: at (-1.155, 1.964, -1.954)
H23: at (-3.412, 2.710, -1.297)
H24: at (-4.029, 2.841, 1.097)
H25: at (-2.366, 2.224, 2.825)
H26: at (-0.115, 1.472, 2.163)
H27: at (3.085, -0.153, -1.009)
H28: at (3.873, -2.329, -0.334)

Bonds of each atom but hydrogen, with their lengths:
C1: C2 1.359, C14 1.445, H15 1.082
C2: C1 1.359, C3 1.445, H16 1.083
C3: C2 1.445, C4 1.347, H17 1.084
C4: C3 1.347, C5 1.501, H18 1.084
C5: C4 1.501, C6 1.530, C13 1.502, H19 1.096
C6: C5 1.530, C7 1.504, H20 1.092, H21 1.093
C7: C6 1.504, C8 1.392, C12 1.395
C8: C7 1.392, C9 1.392, H22 1.083
C9: C8 1.392, C10 1.389, H23 1.081
C10: C9 1.389, C11 1.392, H24 1.081
C11: C10 1.392, C12 1.390, H25 1.080
C12: C7 1.395, C11 1.390, H26 1.083
C13: C5 1.502, C14 1.346, H27 1.085
C14: C1 1.445, C13 1.346, H28 1.084

Double bonds: C1=C2, C3=C4, C13=C14
Aromatic bonds: C7:C8, C7:C12, C8:C9, C9:C10, C10:C11, C11:C12

SMILES: C1=CC=CC(Cc2ccccc2)C=C1